## Geometry (computed, gas phase, Å, at the energy minimum)

44
C13H26N2O2S
C -1.70 -1.23 2.53
H 2.56 1.75 -1.05
H -5.22 -1.26 0.03
C 0.77 1.28 -2.09
H 3.18 -0.57 -0.43
H 2.72 2.39 1.06
C 2.11 -0.22 -3.58
C 2.43 -0.37 -1.19
H -1.36 1.75 0.77
H -2.89 0.58 2.39
C -2.17 0.02 1.78
H -0.66 1.41 2.34
H 1.48 -1.43 1.18
H -0.80 -2.36 0.94
H 2.64 -0.31 -4.53
N 3.05 -0.51 -2.50
H 0.35 2.27 -1.95
C 1.77 1.00 -0.97
H 1.35 -1.01 -3.57
C 2.15 1.51 1.38
H -4.37 -2.05 1.38
H -5.10 -0.42 1.60
H 1.66 -1.15 -1.12
C -0.50 -1.91 1.88
H 1.64 1.77 2.30
H -0.22 -0.23 -0.18
C 0.16 0.22 0.74
C -4.60 -1.10 0.91
C 1.44 1.14 -3.45
H 3.84 0.13 -2.57
S -3.12 -0.34 0.30
H -0.16 -2.72 2.53
H 0.71 1.28 -4.25
C 0.63 -0.92 1.64
N 1.17 1.20 0.35
O -3.50 0.91 -0.29
H -2.52 -1.93 2.66
H 0.97 -0.52 2.60
H 2.85 0.70 1.60
O -2.44 -1.32 -0.51
C -1.01 0.95 1.41
H -0.06 0.57 -2.03
H -1.42 -0.89 3.53
H 2.19 1.92 -3.57

Structure: CN([C@@H]1CCCNC1)[C@H]1CCC[C@H](S(C)(=O)=O)C1